Calculated isomers (isolated molecules, 298.15 K, from a machine-learned potential, ±0.012 eV)

**C8H8BClO3**

isomer	ΔH relative to the lowest isomer listed (eV)
OB(O)[C@H]1O[C@H]1c1ccc(Cl)cc1	0.058
OB(O)[C@H]1O[C@@H]1c1ccc(Cl)cc1	0.000

**C13H15NOS2**

isomer	ΔH relative to the lowest isomer listed (eV)
C[C@H]1Sc2cc3c(cc2[C@H]1CC(N)=O)CCS3	0.052
C[C@H]1Sc2cc3c(cc2[C@@H]1CC(N)=O)CCS3	0.000

**C12H19N7O3S**

isomer	ΔH relative to the lowest isomer listed (eV)
NC(=O)c1nsnc1N(N)/C(=N/O)O[C@H]1C[C@@H]2CCNC[C@H]2C1	0.221
NC(=O)c1nsnc1N(N)/C(=N/O)O[C@@H]1C[C@@H]2CCNC[C@@H]2C1	0.125
NC(=O)c1nsnc1N(N)/C(=N/O)O[C@H]1C[C@@H]2CCNC[C@@H]2C1	0.050
NC(=O)c1nsnc1N(N)/C(=N/O)O[C@H]1C[C@H]2CCNC[C@@H]2C1	0.000